# Proton affinities (calculated, gas phase, 298.15 K, ±2 kJ/mol)

## Cc1nccc(C(=O)O)n1

| ion formed | atom | proton affinity (kJ/mol) |
| --- | --- | --- |
| Cc1nc(C(=O)O)cc[nH+]1 | N | 881.1 |
| Cc1nccc(C(O)=[OH+])n1 | O | 821.6 |

## CC(=O)NC(C)=S

| ion formed | atom | proton affinity (kJ/mol) |
| --- | --- | --- |
| CC(=O)NC(C)=[SH+] | S | 879.4 |
| CC(=[OH+])NC(C)=S | O | 873.4 |

## CC(C)(C)C1CCCC(OP(=O)(O)O)C1

| ion formed | atom | proton affinity (kJ/mol) |
| --- | --- | --- |
| CC(C)(C)C1CCCC(OP(O)(O)=[OH+])C1 | O | 880.5 |
| CC(C)(C)C1CCCC([OH+]P(=O)(O)O)C1 | O | 782.7 |
| CC(C)(C)C1CCCC(OP(=O)(O)[OH2+])C1 | O | 752.9 |

## CNS(=O)(=O)CF

| ion formed | atom | proton affinity (kJ/mol) |
| --- | --- | --- |
| CNS(=O)(=[OH+])CF | O | 778.2 |

## O=C1OCC(c2ccccc2)C1CO

| ion formed | atom | proton affinity (kJ/mol) |
| --- | --- | --- |
| OCC1C(=[OH+])OCC1c1ccccc1 | O | 874.8 |
| O=C1[OH+]CC(c2ccccc2)C1CO | O | 780.0 |